# Electron affinities of radicals, calculated (isolated molecules, 298.15 K, from a machine-learned potential, ±1.9 kJ/mol)

{"radical": "C=C(C)C1CN=N[N]1", "anion": "C=C(C)C1CN=N[N-]1", "electron_affinity_kj_per_mol": 215}
{"radical": "C=CC1CN=N[N]1", "anion": "C=CC1CN=N[N-]1", "electron_affinity_kj_per_mol": 213}
{"radical": "CC#CC1CN=N[N]1", "anion": "CC#CC1CN=N[N-]1", "electron_affinity_kj_per_mol": 216}
{"radical": "CC(C)C1CN=N[N]1", "anion": "CC(C)C1CN=N[N-]1", "electron_affinity_kj_per_mol": 203}
{"radical": "CC1CN=N[N]1", "anion": "CC1CN=N[N-]1", "electron_affinity_kj_per_mol": 197}
{"radical": "COCC1CN=N[N]1", "anion": "COCC1CN=N[N-]1", "electron_affinity_kj_per_mol": 209}
{"radical": "COc1ccc(C2CN=N[N]2)cc1", "anion": "COc1ccc(C2CN=N[N-]2)cc1", "electron_affinity_kj_per_mol": 219}